## Geometry and vibrations (calculated, gas phase, Å, at the energy minimum)

### C[S@](=O)[C@@H](CCCO)C(=O)O, C6H12O4S

23
C6H12O4S
C 2.32 -1.70 -0.56
S 0.60 -2.03 -0.17
O 0.07 -2.87 -1.30
C -0.07 -0.36 -0.45
C 0.40 0.60 0.63
C -0.58 1.76 0.86
C -1.74 1.41 1.77
O -2.49 0.35 1.17
C 0.23 0.14 -1.86
O 0.64 1.25 -2.07
O -0.01 -0.73 -2.85
H 2.72 -0.99 0.17
H 2.41 -1.31 -1.57
H 2.84 -2.65 -0.47
H -1.14 -0.54 -0.37
H 0.54 0.05 1.57
H 1.37 1.00 0.34
H -0.94 2.12 -0.09
H -0.04 2.58 1.33
H -2.37 2.29 1.91
H -1.36 1.09 2.75
H -3.24 0.16 1.72
H -0.15 -1.63 -2.47

Frequencies (harmonic, cm-1): 33, 69, 72, 99, 118, 178, 206, 230, 268, 277, 295, 324, 340, 348, 412, 484, 521, 563, 687, 708, 802, 824, 855, 858, 921, 943, 958, 993, 1009, 1060, 1104, 1115, 1137, 1202, 1216, 1245, 1255, 1298, 1317, 1342, 1349, 1392, 1399, 1455, 1460, 1473, 1480, 1482, 1490, 1529, 1816, 3004, 3021, 3047, 3048, 3060, 3080, 3103, 3106, 3153, 3161, 3324, 3858
Zero-point energy: 117.2 kcal/mol
Entropy at 298.15 K (vibrations below 60 cm^-1 counted as 60): 466.6 J/(mol K)
Rotational constants (GHz): 1.293, 0.664, 0.578

### C[S@](=O)[C@H](CF)C(=O)O, C4H7FO3S

16
C4H7FO3S
C 2.07 -0.48 0.57
S 0.75 0.67 0.95
O -0.07 0.05 2.04
C -0.23 0.41 -0.56
C -1.46 1.30 -0.50
F -1.05 2.62 -0.52
C -0.67 -1.05 -0.75
O -0.70 -1.55 -1.84
O -1.06 -1.69 0.35
H 2.60 -0.12 -0.31
H 1.66 -1.48 0.40
H 2.73 -0.48 1.43
H 0.38 0.69 -1.42
H -2.09 1.12 -1.37
H -2.03 1.13 0.41
H -0.85 -1.15 1.15

Frequencies (harmonic, cm-1): 56, 92, 112, 159, 191, 205, 271, 295, 348, 368, 414, 509, 678, 690, 704, 749, 903, 921, 953, 976, 1011, 1056, 1082, 1111, 1222, 1249, 1281, 1318, 1348, 1424, 1454, 1477, 1491, 1518, 1827, 3047, 3070, 3107, 3133, 3154, 3162, 3251
Zero-point energy: 73.5 kcal/mol
Entropy at 298.15 K (vibrations below 60 cm^-1 counted as 60): 409.0 J/(mol K)
Rotational constants (GHz): 1.466, 1.391, 0.947

### C[S@](=O)[C@@H](CO)C(=O)O, C4H8O4S

17
C4H8O4S
C -0.20 0.57 1.85
S -1.18 1.01 0.42
O -2.48 0.26 0.55
C -0.28 0.10 -0.88
C 1.06 0.73 -1.24
O 2.06 0.52 -0.28
C -0.16 -1.38 -0.55
O 0.88 -1.98 -0.72
O -1.25 -1.97 -0.10
H 0.81 0.96 1.71
H -0.69 1.04 2.70
H -0.20 -0.51 1.97
H -0.97 0.21 -1.72
H 1.36 0.33 -2.21
H 0.94 1.81 -1.35
H 2.23 -0.43 -0.27
H -1.94 -1.29 0.11

Frequencies (harmonic, cm-1): 71, 111, 145, 199, 220, 243, 265, 290, 324, 390, 433, 517, 578, 643, 683, 712, 808, 854, 893, 967, 971, 1013, 1030, 1054, 1128, 1208, 1237, 1274, 1338, 1347, 1403, 1439, 1456, 1474, 1491, 1505, 1804, 3043, 3048, 3054, 3103, 3156, 3170, 3256, 3768
Zero-point energy: 81.7 kcal/mol
Entropy at 298.15 K (vibrations below 60 cm^-1 counted as 60): 401.2 J/(mol K)
Rotational constants (GHz): 1.819, 1.341, 0.985

### C[S@](=O)[C@H](C[SiH3])C(=O)O, C4H10O3SSi

19
C4H10O3SSi
C -2.41 -1.24 -0.79
S -1.53 0.30 -1.06
O -0.77 0.14 -2.35
C -0.27 0.12 0.25
C 0.64 1.35 0.19
Si 2.00 1.37 1.51
C 0.53 -1.17 0.10
O 0.82 -1.83 1.06
O 0.92 -1.49 -1.13
H -3.19 -1.28 -1.54
H -1.73 -2.08 -0.92
H -2.84 -1.22 0.21
H -0.81 0.07 1.19
H 1.10 1.41 -0.79
H 0.04 2.25 0.32
H 2.67 2.68 1.42
H 1.39 1.22 2.84
H 2.98 0.30 1.27
H 0.47 -0.90 -1.79

Frequencies (harmonic, cm-1): 52, 70, 102, 130, 160, 185, 204, 235, 286, 302, 352, 385, 461, 516, 618, 656, 688, 702, 754, 811, 826, 883, 922, 942, 955, 960, 967, 977, 1051, 1058, 1153, 1192, 1261, 1293, 1321, 1345, 1453, 1461, 1477, 1484, 1820, 2257, 2262, 2283, 3034, 3046, 3082, 3095, 3153, 3162, 3296
Zero-point energy: 87.4 kcal/mol
Entropy at 298.15 K (vibrations below 60 cm^-1 counted as 60): 438.8 J/(mol K)
Rotational constants (GHz): 1.793, 0.814, 0.695